Conformers of CO[C@H](O)S (computed, isolated molecules, atoms numbered as in the SMILES, hydrogens last, from a machine-learned potential, ±0.1 kcal/mol):

| conformer | shape | energy above the lowest (kcal/mol) |
| --- | --- | --- |
| 1 | C1-O2-C3-O4 -69°; O2-C3-O4-H10 -65°; O2-C3-S5-H11 177° | 0.00 |
| 2 | C1-O2-C3-O4 -69°; O2-C3-O4-H10 -64°; O2-C3-S5-H11 -31° | 0.65 |
| 3 | C1-O2-C3-O4 -161°; O2-C3-O4-H10 -66°; O2-C3-S5-H11 -175° | 1.01 |
| 4 | C1-O2-C3-O4 57°; O2-C3-O4-H10 65°; O2-C3-S5-H11 -56° | 1.68 |
| 5 | C1-O2-C3-O4 54°; O2-C3-O4-H10 -86°; O2-C3-S5-H11 179° | 1.70 |

11
CO[C@H](O)S conformer 1, 0.00 kcal/mol
C 0.4043 -1.0268 1.2657
O -0.0428 0.2647 0.8765
C -0.3583 0.3280 -0.4752
O 0.7540 0.2294 -1.3042
S -1.2233 1.9199 -0.6319
H -0.3726 -1.7716 1.0792
H 1.3093 -1.3055 0.7280
H 0.6080 -0.9749 2.3296
H -1.0119 -0.4957 -0.7658
H 1.2945 1.0105 -1.1439
H -1.3611 1.8220 -1.9582

11
CO[C@H](O)S conformer 2, 0.65 kcal/mol
C 0.5263 -1.0600 0.9967
O -0.2689 -0.6578 -0.1127
C -0.0147 0.6571 -0.4852
O -0.4570 1.5921 0.4459
S -0.8619 0.9520 -2.0691
H 0.3335 -0.4316 1.8649
H 1.5880 -1.0134 0.7443
H 0.2513 -2.0858 1.2159
H 1.0577 0.8307 -0.5822
H -1.4169 1.5229 0.4833
H -0.7373 -0.3060 -2.5019

11
CO[C@H](O)S conformer 3, 1.01 kcal/mol
C 0.0208 1.0943 -1.2436
O -0.7973 0.2490 -0.4510
C -0.0791 -0.6592 0.3166
O -0.9028 -1.6876 0.7086
S 0.6184 0.2627 1.7534
H 0.6681 0.5016 -1.8948
H 0.6363 1.7485 -0.6248
H -0.6515 1.6920 -1.8497
H 0.7367 -1.1036 -0.2551
H -1.5608 -1.3217 1.3078
H 1.3112 -0.7760 2.2326

11
CO[C@H](O)S conformer 4, 1.68 kcal/mol
C -1.2961 0.4292 0.4931
O 0.0145 0.0604 0.9122
C 0.9217 -0.1779 -0.1076
O 1.0766 0.9086 -0.9745
S 0.4772 -1.5495 -1.2297
H -1.7736 -0.3866 -0.0475
H -1.2691 1.3128 -0.1415
H -1.8469 0.6440 1.4025
H 1.8515 -0.4235 0.4010
H 1.4686 1.6253 -0.4684
H 0.3756 -2.4427 -0.2395